Effects of one substituent (calculated, gas phase, 298.15 K, ±2 kJ/mol):

Bond dissociation enthalpy:

substituent	molecule	product	bond dissociation enthalpy (kJ/mol)
fluoro	CC(C)(C)N1CCN(F)CC1	CC(C)(C)N1[CH]CN(F)CC1 + [H]	385
isopropyl	CC(C)N1CCN(C(C)(C)C)CC1	CC(C)N1C[CH]N(C(C)(C)C)CC1 + [H]	385
benzyl	CC(C)(C)N1CCN(Cc2ccccc2)CC1	CC(C)(C)N1[CH]CN(Cc2ccccc2)CC1 + [H]	386
hydroxymethyl	CC(C)(C)N1CCN(CO)CC1	CC(C)(C)N1[CH]CN(CO)CC1 + [H]	387
vinyl	C=CN1CCN(C(C)(C)C)CC1	C=CN1C[CH]N(C(C)(C)C)CC1 + [H]	387
methoxycarbonyl	COC(=O)N1CCN(C(C)(C)C)CC1	COC(=O)N1C[CH]N(C(C)(C)C)CC1 + [H]	387
carbamoyl	CC(C)(C)N1CCN(C(N)=O)CC1	CC(C)(C)N1[CH]CN(C(N)=O)CC1 + [H]	388
phenyl	CC(C)(C)N1CCN(c2ccccc2)CC1	CC(C)(C)N1[CH]CN(c2ccccc2)CC1 + [H]	396

Deprotonation enthalpy:

substituent	molecule	product	deprotonation enthalpy (kJ/mol)
nitro	CC(N)C(=O)OC[N+](=O)[O-]	CC(N)C(=O)O[CH-][N+](=O)[O-]	1465
formyl	CC(N)C(=O)OCC=O	CC(N)C(=O)O[CH-]C=O	1485
acetyl	CC(=O)COC(=O)C(C)N	CC(=O)[CH-]OC(=O)C(C)N	1499
methylsulfonyl	CC(N)C(=O)OCS(C)(=O)=O	CC(N)C(=O)O[CH-]S(C)(=O)=O	1511
cyano	CC(N)C(=O)OCC#N	CC(N)C(=O)O[CH-]C#N	1516
carboxy	CC(N)C(=O)OCC(=O)O	CC(N)C(=O)O[CH-]C(=O)O	1518
methoxycarbonyl	COC(=O)COC(=O)C(C)N	COC(=O)[CH-]OC(=O)C(C)N	1526
carbamoyl	CC(N)C(=O)OCC(N)=O	CC(N)C(=O)O[CH-]C(N)=O	1541

substituent	molecule	product	deprotonation enthalpy (kJ/mol)
nitro	CCCNS(=O)(=O)C[N+](=O)[O-]	CCCNS(=O)(=O)[CH-][N+](=O)[O-]	1375
carboxy	CCCNS(=O)(=O)CC(=O)O	CCCNS(=O)(=O)[CH-]C(=O)O	1412
cyano	CCCNS(=O)(=O)CC#N	CCCNS(=O)(=O)[CH-]C#N	1415
acetyl	CCCNS(=O)(=O)CC(C)=O	CCCNS(=O)(=O)[CH-]C(C)=O	1431
ethynyl	C#CCS(=O)(=O)NCCC	C#C[CH-]S(=O)(=O)NCCC	1464
aminomethyl	CCCNS(=O)(=O)CCN	CCCNS(=O)(=O)[CH-]CN	1526
cyclopropyl	CCCNS(=O)(=O)CC1CC1	CCCNS(=O)(=O)[CH-]C1CC1	1538
H	CCCNS(C)(=O)=O	[CH2-]S(=O)(=O)NCCC	1541